# Enthalpies of homolysis, calculated (isolated molecules, 298.15 K, ±0.5 kcal/mol)

## CC(=O)c1cncc(N(C)C)c1

bond	radicals formed	enthalpy of homolysis (kcal/mol)
C-H	CC(=O)c1[c]c(N(C)C)cnc1 + [H]	111.3
C-H	CC(=O)c1[c]ncc(N(C)C)c1 + [H]	107.2
C-H	CC(=O)c1cn[c]c(N(C)C)c1 + [H]	104.5
C-C	C[C]=O + CN(C)c1c[c]cnc1	98.1
C-H	[CH2]C(=O)c1cncc(N(C)C)c1 + [H]	96.5
C-N	CC(=O)c1c[c]cnc1 + C[N]C	95.7
C-H	[CH2]N(C)c1cncc(C(C)=O)c1 + [H]	90.6
C-C	[CH3] + CN(C)c1cncc([C]=O)c1	85.6
C-N	C[N]c1cncc(C(C)=O)c1 + [CH3]	71.3

## CC#CCN(C)C(=O)CCC(=O)O

bond	radicals formed	enthalpy of homolysis (kcal/mol)
C-C	[CH3] + [C]#CCN(C)C(=O)CCC(=O)O	126.0
C-C	[C]#CC + [CH2]N(C)C(=O)CCC(=O)O	114.7
C-O	CC#CCN(C)C(=O)CC[C]=O + [OH]	110.0
O-H	CC#CCN(C)C(=O)CCC([O])=O + [H]	109.7
C-H	CC#CCN(C)C(=O)C[CH]C(=O)O + [H]	95.1
C-C	[CH2]CC(=O)N(C)CC#CC + O=[C]O	94.4
C-H	CC#CCN(C)C(=O)[CH]CC(=O)O + [H]	94.0
C-H	[CH2]N(CC#CC)C(=O)CCC(=O)O + [H]	93.1
C-N	CC#CC[N]C + O=[C]CCC(=O)O	92.9
C-H	[CH2]C#CCN(C)C(=O)CCC(=O)O + [H]	91.4
C-N	CC#CC[N]C(=O)CCC(=O)O + [CH3]	89.1
C-C	CC#CCN(C)[C]=O + [CH2]CC(=O)O	87.0
C-H	CC#C[CH]N(C)C(=O)CCC(=O)O + [H]	84.9
C-C	[CH2]C(=O)N(C)CC#CC + [CH2]C(=O)O	84.6
C-N	[CH2]C#CC + C[N]C(=O)CCC(=O)O	76.0

## C#CC=COC(C#N)C=C

bond	radicals formed	enthalpy of homolysis (kcal/mol)
C-C	[C]#C + [CH]=COC(C#N)C=C	138.5
C-H	[C]#CC=COC(C#N)C=C + [H]	127.7
C-H	[CH]=CC(C#N)OC=CC#C + [H]	112.6
C-H	C#CC=[C]OC(C#N)C=C + [H]	111.6
C-H	C#CC=COC([C]=C)C#N + [H]	111.5
C-O	[CH]=CC#C + C=CC([O])C#N	103.4
C-H	C#C[C]=COC(C#N)C=C + [H]	101.7
C-C	C#CC=CO[CH]C=C + [C]#N	98.2
C-C	C#CC=CO[CH]C#N + [CH]=C	90.4
C-H	C#CC=CO[C](C#N)C=C + [H]	77.0
C-O	C#CC=C[O] + C=C[CH]C#N	34.7

## OB(O)C=C(O)CC1CCC1

bond	radicals formed	enthalpy of homolysis (kcal/mol)
B-O	[OH] + O[B]C=C(O)CC1CCC1	149.3
C-B	O[B]O + [CH]=C(O)CC1CCC1	125.0
O-H	[O]B(O)C=C(O)CC1CCC1 + [H]	116.3
C-O	OB(O)C=[C]CC1CCC1 + [OH]	115.1
C-H	OB(O)[C]=C(O)CC1CCC1 + [H]	111.7
C-C	O[C]=CB(O)O + [CH2]C1CCC1	101.7
C-H	OB(O)C=C(O)CC1C[CH]C1 + [H]	100.7
C-H	OB(O)C=C(O)CC1[CH]CC1 + [H]	100.5
C-H	OB(O)C=C(O)C[C]1CCC1 + [H]	98.6
C-H	OB(O)C=C(O)[CH]C1CCC1 + [H]	87.0
O-H	[O]C(=CB(O)O)CC1CCC1 + [H]	85.7
C-C	[CH2]C(O)=CB(O)O + [CH]1CCC1	79.2

## CN(C)c1cccc2ccc(Cl)cc12

bond	radicals formed	enthalpy of homolysis (kcal/mol)
C-H	CN(C)c1cccc2c[c]c(Cl)cc12 + [H]	114.5
C-H	CN(C)c1cccc2ccc(Cl)[c]c12 + [H]	113.9
C-H	CN(C)c1cc[c]c2ccc(Cl)cc12 + [H]	113.7
C-H	CN(C)c1cccc2[c]cc(Cl)cc12 + [H]	113.2
C-H	CN(C)c1c[c]cc2ccc(Cl)cc12 + [H]	112.4
C-H	CN(C)c1[c]ccc2ccc(Cl)cc12 + [H]	112.4
C-Cl	CN(C)c1cccc2cc[c]cc12 + [Cl]	97.1
C-N	C[N]C + Clc1ccc2ccc[c]c2c1	94.3
C-H	[CH2]N(C)c1cccc2ccc(Cl)cc12 + [H]	92.0
C-N	[CH3] + C[N]c1cccc2ccc(Cl)cc12	66.0

## CC(=O)NCCCCCC=O

bond	radicals formed	enthalpy of homolysis (kcal/mol)
N-H	CC(=O)[N]CCCCCC=O + [H]	108.3
C-H	[CH2]C(=O)NCCCCCC=O + [H]	98.9
C-H	CC(=O)NCC[CH]CCC=O + [H]	98.9
C-H	CC(=O)NC[CH]CCCC=O + [H]	98.6
C-N	C[C]=O + [NH]CCCCCC=O	98.5
C-H	CC(=O)NCCC[CH]CC=O + [H]	98.0
C-N	CC([NH])=O + [CH2]CCCCC=O	97.5
C-H	CC(=O)NCCCC[CH]C=O + [H]	92.0
C-H	CC(=O)N[CH]CCCCC=O + [H]	91.6
C-C	[CH2]CNC(C)=O + [CH2]CCC=O	91.4
C-C	[CH2]CCNC(C)=O + [CH2]CC=O	90.4
C-C	[CH3] + O=[C]NCCCCCC=O	89.5
C-H	CC(=O)NCCCCC[C]=O + [H]	89.5
C-C	[CH2]CCCCNC(C)=O + [CH]=O	85.3
C-C	[CH2]NC(C)=O + [CH2]CCCC=O	84.9
C-C	[CH2]CCCNC(C)=O + [CH2]C=O	84.2

## N#CCC=CC(=O)CCN

bond	radicals formed	enthalpy of homolysis (kcal/mol)
C-H	N#CCC=[C]C(=O)CCN + [H]	111.2
C-H	N#CC[C]=CC(=O)CCN + [H]	110.9
C-C	[C]#N + [CH2]C=CC(=O)CCN	103.0
N-H	N#CCC=CC(=O)CC[NH] + [H]	101.2
C-C	[CH]=CCC#N + NCC[C]=O	97.7
C-C	[CH2]C#N + [CH]=CC(=O)CCN	93.8
C-H	N#CCC=CC(=O)C[CH]N + [H]	93.5
C-H	N#CCC=CC(=O)[CH]CN + [H]	92.5
C-N	[CH2]CC(=O)C=CCC#N + [NH2]	86.7
C-C	N#CCC=C[C]=O + [CH2]CN	86.4
C-H	N#C[CH]C=CC(=O)CCN + [H]	79.9
C-C	[CH2]C(=O)C=CCC#N + [CH2]N	77.6

## O=C(NOC(F)(F)F)NB(O)O

bond	radicals formed	enthalpy of homolysis (kcal/mol)
B-O	O=C(N[B]O)NOC(F)(F)F + [OH]	151.5
B-N	[NH]C(=O)NOC(F)(F)F + O[B]O	140.1
C-F	O=C(NO[C](F)F)NB(O)O + [F]	128.9
O-H	[O]B(O)NC(=O)NOC(F)(F)F + [H]	121.6
N-H	O=C([N]B(O)O)NOC(F)(F)F + [H]	120.4
C-N	O=[C]NOC(F)(F)F + [NH]B(O)O	114.3
N-H	O=C([N]OC(F)(F)F)NB(O)O + [H]	94.0
C-N	O=[C]NB(O)O + [NH]OC(F)(F)F	82.0
C-O	[O]NC(=O)NB(O)O + F[C](F)F	70.7
N-O	[NH]C(=O)NB(O)O + [O]C(F)(F)F	68.2